## Vibrations (calculated, isolated molecules, harmonic)

### C=Cc1cnc(CC)cn1, C8H10N2

Frequencies (harmonic, cm-1): 40, 70, 118, 187, 217, 234, 353, 376, 416, 430, 520, 585, 653, 679, 732, 792, 820, 862, 930, 958, 958, 993, 1014, 1046, 1052, 1081, 1094, 1196, 1239, 1274, 1281, 1328, 1341, 1346, 1386, 1411, 1452, 1490, 1506, 1513, 1528, 1567, 1619, 1682, 3043, 3053, 3097, 3122, 3132, 3159, 3166, 3169, 3173, 3259
Zero-point energy: 435.1 kJ/mol
Entropy at 298.15 K (vibrations below 60 cm^-1 counted as 60): 400.1 J/(mol K)
Rotational constants (GHz): 4.267, 0.727, 0.657

### FC(F)(F)OCOC(=S)C[C@H]1CO1, C6H7F3O3S

Frequencies (harmonic, cm-1): 13, 33, 45, 54, 76, 117, 171, 206, 306, 324, 347, 394, 427, 448, 506, 590, 609, 629, 651, 707, 765, 831, 860, 878, 903, 982, 1028, 1069, 1105, 1118, 1152, 1159, 1180, 1189, 1208, 1232, 1267, 1283, 1295, 1322, 1343, 1365, 1443, 1466, 1482, 1512, 1535, 3073, 3117, 3121, 3136, 3149, 3190, 3220
Zero-point energy: 362.7 kJ/mol
Entropy at 298.15 K (vibrations below 60 cm^-1 counted as 60): 478.4 J/(mol K)
Rotational constants (GHz): 0.913, 0.490, 0.368

### N#Cc1nccc(C(=O)O[C@H]2C[C@H](F)C[C@H](B(O)O)C2)n1, C12H13BFN3O4

Frequencies (harmonic, cm-1): 16, 34, 38, 48, 61, 72, 110, 132, 156, 163, 192, 195, 232, 253, 289, 331, 348, 358, 371, 408, 427, 449, 468, 477, 500, 528, 560, 591, 597, 598, 676, 693, 693, 712, 784, 787, 807, 813, 830, 885, 900, 907, 920, 944, 954, 982, 1005, 1020, 1034, 1039, 1084, 1088, 1096, 1106, 1113, 1135, 1180, 1192, 1218, 1222, 1264, 1285, 1292, 1294, 1338, 1348, 1358, 1376, 1391, 1396, 1399, 1409, 1423, 1427, 1444, 1473, 1477, 1484, 1509, 1601, 1618, 1779, 2297, 3023, 3026, 3043, 3053, 3078, 3082, 3092, 3104, 3114, 3195, 3235, 3812, 3854
Zero-point energy: 677.2 kJ/mol
Entropy at 298.15 K (vibrations below 60 cm^-1 counted as 60): 589.5 J/(mol K)
Rotational constants (GHz): 0.639, 0.141, 0.125

### C=CCCN=C=O, C5H7NO

Frequencies (harmonic, cm-1): 44, 79, 97, 194, 289, 425, 444, 592, 640, 656, 820, 868, 950, 960, 999, 1018, 1042, 1159, 1255, 1275, 1324, 1361, 1392, 1459, 1469, 1489, 1520, 1696, 2319, 3039, 3049, 3095, 3117, 3141, 3149, 3241
Zero-point energy: 297.1 kJ/mol
Entropy at 298.15 K (vibrations below 60 cm^-1 counted as 60): 363.4 J/(mol K)
Rotational constants (GHz): 3.542, 2.317, 1.499

### Cc1ccc(CC(=C=O)CCl)cc1, C11H11ClO

Frequencies (harmonic, cm-1): 23, 29, 36, 55, 76, 139, 158, 176, 284, 305, 351, 379, 412, 415, 474, 521, 566, 650, 663, 698, 722, 766, 780, 836, 852, 855, 913, 940, 966, 985, 1011, 1041, 1065, 1128, 1167, 1193, 1202, 1229, 1245, 1252, 1290, 1315, 1331, 1352, 1418, 1434, 1445, 1483, 1487, 1497, 1502, 1555, 1625, 1665, 2179, 3039, 3044, 3090, 3096, 3106, 3128, 3162, 3163, 3167, 3180, 3184
Zero-point energy: 499.4 kJ/mol
Entropy at 298.15 K (vibrations below 60 cm^-1 counted as 60): 484.2 J/(mol K)
Rotational constants (GHz): 1.119, 0.386, 0.312